# Effects of one substituent (computed, gas phase, 298.15 K, machine-learned potential, ±0.5 kcal/mol)

## Bond dissociation enthalpy

substituent: molecule, product, bond dissociation enthalpy (kcal/mol)
H: CC(=O)OC(C)CBr, [CH2]C(CBr)OC(C)=O + [H], 103.3
cyanomethyl: CC(CBr)OC(=O)CCC#N, [CH2]C(CBr)OC(=O)CCC#N + [H], 103.3
carboxy: CC(CBr)OC(=O)CC(=O)O, [CH2]C(CBr)OC(=O)CC(=O)O + [H], 103.4
trifluoromethyl: CC(CBr)OC(=O)CC(F)(F)F, [CH2]C(CBr)OC(=O)CC(F)(F)F + [H], 103.6
4-nitrophenyl: CC(CBr)OC(=O)Cc1ccc([N+](=O)[O-])cc1, [CH2]C(CBr)OC(=O)Cc1ccc([N+](=O)[O-])cc1 + [H], 103.7
4-chlorophenyl: CC(CBr)OC(=O)Cc1ccc(Cl)cc1, [CH2]C(CBr)OC(=O)Cc1ccc(Cl)cc1 + [H], 103.7

phenyl: CCCOC(=O)NCc1ccccc1, CCCOC(=O)[N]Cc1ccccc1 + [H], 106.4
ethyl: CCCNC(=O)OCCC, CCC[N]C(=O)OCCC + [H], 107.1
H: CCCOC(=O)NC, CCCOC(=O)[N]C + [H], 107.1
hydroxymethyl: CCCOC(=O)NCCO, CCCOC(=O)[N]CCO + [H], 107.3
vinyl: C=CCNC(=O)OCCC, C=CC[N]C(=O)OCCC + [H], 107.6
methylthio: CCCOC(=O)NCSC, CCCOC(=O)[N]CSC + [H], 107.6
dimethylamino: CCCOC(=O)NCN(C)C, CCCOC(=O)[N]CN(C)C + [H], 107.8
aminomethyl: CCCOC(=O)NCCN, CCCOC(=O)[N]CCN + [H], 107.9
ethynyl: C#CCNC(=O)OCCC, C#CC[N]C(=O)OCCC + [H], 108.3
cyclopropyl: CCCOC(=O)NCC1CC1, CCCOC(=O)[N]CC1CC1 + [H], 108.3
hydroxy: CCCOC(=O)NCO, CCCOC(=O)[N]CO + [H], 108.9
cyano: CCCOC(=O)NCC#N, CCCOC(=O)[N]CC#N + [H], 109.0
methoxycarbonyl: CCCOC(=O)NCC(=O)OC, CCCOC(=O)[N]CC(=O)OC + [H], 109.3
trifluoromethyl: CCCOC(=O)NCC(F)(F)F, CCCOC(=O)[N]CC(F)(F)F + [H], 109.4
carboxy: CCCOC(=O)NCC(=O)O, CCCOC(=O)[N]CC(=O)O + [H], 109.5
fluoro: CCCOC(=O)NCF, CCCOC(=O)[N]CF + [H], 109.6
methylsulfonyl: CCCOC(=O)NCS(C)(=O)=O, CCCOC(=O)[N]CS(C)(=O)=O + [H], 109.8
formyl: CCCOC(=O)NCC=O, CCCOC(=O)[N]CC=O + [H], 110.2
nitro: CCCOC(=O)NC[N+](=O)[O-], CCCOC(=O)[N]C[N+](=O)[O-] + [H], 111.6
acetoxy: CCCOC(=O)NCOC(C)=O, CCCOC(=O)[N]COC(C)=O + [H], 112.4

## Proton affinity

substituent: molecule, product, proton affinity (kcal/mol)
nitro: COC(=O)c1ccc([N+](=O)[O-])cn1, COC(=O)c1ccc([N+](=O)[O-])c[nH+]1, 212.9
trifluoromethyl: COC(=O)c1ccc(C(F)(F)F)cn1, COC(=O)c1ccc(C(F)(F)F)c[nH+]1, 217.3
fluoro: COC(=O)c1ccc(F)cn1, COC(=O)c1ccc(F)c[nH+]1, 219.2
formyl: COC(=O)c1ccc(C=O)cn1, COC(=O)c1ccc(C=O)c[nH+]1, 219.8
chloro: COC(=O)c1ccc(Cl)cn1, COC(=O)c1ccc(Cl)c[nH+]1, 220.3
carboxy: COC(=O)c1ccc(C(=O)O)cn1, COC(=O)c1ccc(C(=O)O)c[nH+]1, 221.7
carbamoyl: COC(=O)c1ccc(C(N)=O)cn1, COC(=O)c1ccc(C(N)=O)c[nH+]1, 223.3
mercapto: COC(=O)c1ccc(S)cn1, COC(=O)c1ccc(S)c[nH+]1, 224.3
hydroxy: COC(=O)c1ccc(O)cn1, COC(=O)c1ccc(O)c[nH+]1, 225.3
H: COC(=O)c1ccccn1, COC(=O)c1cccc[nH+]1, 225.4
vinyl: C=Cc1ccc(C(=O)OC)nc1, C=Cc1ccc(C(=O)OC)[nH+]c1, 227.5
methylthio: COC(=O)c1ccc(SC)cn1, COC(=O)c1ccc(SC)c[nH+]1, 228.1
methyl: COC(=O)c1ccc(C)cn1, COC(=O)c1ccc(C)c[nH+]1, 228.3
methoxy: COC(=O)c1ccc(OC)cn1, COC(=O)c1ccc(OC)c[nH+]1, 228.5
cyclopropyl: COC(=O)c1ccc(C2CC2)cn1, COC(=O)c1ccc(C2CC2)c[nH+]1, 229.4
phenyl: COC(=O)c1ccc(-c2ccccc2)cn1, COC(=O)c1ccc(-c2ccccc2)c[nH+]1, 229.5
isopropyl: COC(=O)c1ccc(C(C)C)cn1, COC(=O)c1ccc(C(C)C)c[nH+]1, 229.8
tert-butyl: COC(=O)c1ccc(C(C)(C)C)cn1, COC(=O)c1ccc(C(C)(C)C)c[nH+]1, 231.1
aminomethyl: COC(=O)c1ccc(CN)cn1, COC(=O)c1ccc(CN)c[nH+]1, 231.2
dimethylamino: COC(=O)c1ccc(N(C)C)cn1, COC(=O)c1ccc(N(C)C)c[nH+]1, 235.7